## Computed deprotonation enthalpy by substituent (gas phase, 298.15 K, machine-learned potential, ±0.02 eV)

{"substituent": "methylsulfonyl", "molecule": "C#CCC(=O)OCS(C)(=O)=O", "product": "C#C[CH-]C(=O)OCS(C)(=O)=O", "deprotonation_enthalpy_ev": 14.532}
{"substituent": "carbamoyl", "molecule": "C#CCC(=O)OCC(N)=O", "product": "C#C[CH-]C(=O)OCC(N)=O", "deprotonation_enthalpy_ev": 14.793}
{"substituent": "trifluoromethyl", "molecule": "C#CCC(=O)OCC(F)(F)F", "product": "C#C[CH-]C(=O)OCC(F)(F)F", "deprotonation_enthalpy_ev": 14.882}
{"substituent": "fluoro", "molecule": "C#CCC(=O)OCF", "product": "C#C[CH-]C(=O)OCF", "deprotonation_enthalpy_ev": 14.930}
{"substituent": "benzyl", "molecule": "C#CCC(=O)OCCc1ccccc1", "product": "C#C[CH-]C(=O)OCCc1ccccc1", "deprotonation_enthalpy_ev": 15.160}
{"substituent": "tert-butyl", "molecule": "C#CCC(=O)OCC(C)(C)C", "product": "C#C[CH-]C(=O)OCC(C)(C)C", "deprotonation_enthalpy_ev": 15.224}
{"substituent": "isopropyl", "molecule": "C#CCC(=O)OCC(C)C", "product": "C#C[CH-]C(=O)OCC(C)C", "deprotonation_enthalpy_ev": 15.248}
{"substituent": "cyclopropyl", "molecule": "C#CCC(=O)OCC1CC1", "product": "C#C[CH-]C(=O)OCC1CC1", "deprotonation_enthalpy_ev": 15.257}